# Geometry and vibrations, computed (gas phase, Å, at the energy minimum)

## OCCCOCOCc1ccncc1, C10H15NO3

29
C10H15NO3
H -0.2295 2.7265 1.2943
H 0.2358 -3.0596 2.4589
C 0.6712 0.3610 2.2402
C -1.7701 0.9013 -0.9429
H 0.8881 -2.0833 1.1414
H -0.3811 2.3348 -2.8208
H -2.5796 1.2663 -1.5716
H 0.9103 1.1488 2.9615
H -2.1446 0.0619 -0.3564
H 1.5448 1.5332 -4.1639
O -0.5223 0.6979 1.5420
H -0.3168 -0.8964 3.6748
C -0.6085 0.4562 -1.7885
C -0.3375 1.8169 0.7007
H 1.4290 -2.1702 -2.4039
C 0.1582 -2.0946 1.9613
C 1.0669 0.8774 -3.4477
C 1.0026 -1.1776 -2.4738
O -1.4563 2.0021 -0.0900
N 1.5811 -0.3534 -3.3482
C 0.4802 -0.9711 2.9337
C -0.0819 -0.8245 -1.6748
O -1.1621 -2.0098 1.4512
H -1.3302 -1.0716 1.3132
H 1.4992 0.2924 1.5241
H -0.5032 -1.5353 -0.9747
C -0.0129 1.3248 -2.7002
H 1.4053 -1.2064 3.4642
H 0.5639 1.6521 0.0961

Harmonic vibrations (cm^-1): 29, 39, 57, 76, 103, 116, 160, 183, 252, 264, 334, 351, 385, 388, 408, 494, 510, 528, 558, 633, 677, 757, 814, 840, 862, 905, 918, 929, 961, 987, 989, 1006, 1009, 1014, 1069, 1092, 1111, 1115, 1123, 1149, 1172, 1198, 1239, 1240, 1251, 1252, 1258, 1289, 1305, 1317, 1370, 1380, 1396, 1402, 1414, 1447, 1463, 1472, 1476, 1514, 1518, 1527, 1532, 1541, 1613, 1650, 2979, 2980, 2990, 3032, 3049, 3062, 3069, 3096, 3099, 3117, 3168, 3173, 3183, 3194, 3772
Zero-point energy: 648.3 kJ/mol
Entropy at 298.15 K (vibrations below 60 cm^-1 counted as 60): 489.2 J/(mol K)
Rotational constants (GHz): 1.002, 0.468, 0.386

## OCCOCOCC1CCC1, C8H16O3

27
C8H16O3
H -1.1276 1.1990 -4.2057
H -2.1374 0.0315 1.0651
H 0.6876 -0.4935 -2.8712
C -0.1705 -1.3261 2.8364
H -2.3754 -0.7172 -1.1522
H -0.9941 -1.6512 -1.8303
C -1.0685 0.1699 0.8622
H 1.5807 1.6746 -3.6795
O -0.2389 1.3974 -4.5116
H 2.0291 -1.7942 3.1107
H -0.8554 -1.5229 3.6583
C -0.2662 0.0448 2.1298
H 1.0373 0.5972 -1.5091
C 1.2987 -0.9918 3.1772
H 0.2697 2.5255 -2.8485
H -0.2323 -2.1318 2.1073
O -0.9664 0.3954 -2.0143
H 1.7888 1.0026 2.2057
H 1.6040 -0.3800 1.1003
C -1.2914 -0.7538 -1.2833
C 1.2770 0.0564 2.0428
C 0.5457 1.5946 -3.3526
H -0.6091 0.8076 2.8318
O -0.6376 -0.8270 -0.0564
H -0.9328 1.1616 0.4214
H 1.3804 -0.5154 4.1530
C 0.4045 0.4468 -2.3873

Harmonic vibrations (cm^-1): 19, 34, 52, 98, 107, 130, 208, 226, 262, 297, 313, 402, 408, 504, 554, 622, 696, 770, 779, 848, 904, 905, 915, 935, 941, 977, 994, 1032, 1089, 1110, 1124, 1127, 1142, 1156, 1175, 1197, 1207, 1247, 1252, 1258, 1261, 1271, 1272, 1276, 1317, 1333, 1384, 1391, 1404, 1419, 1445, 1447, 1483, 1491, 1507, 1509, 1514, 1519, 1525, 2991, 3012, 3022, 3025, 3046, 3057, 3065, 3067, 3068, 3072, 3084, 3111, 3116, 3127, 3138, 3825
Zero-point energy: 631.7 kJ/mol
Entropy at 298.15 K (vibrations below 60 cm^-1 counted as 60): 459.7 J/(mol K)
Rotational constants (GHz): 2.698, 0.429, 0.398

## OCCOCOCCCl, C5H11ClO3

20
C5H11ClO3
H -0.0590 -1.1359 1.2946
H 2.8618 0.6267 -2.4347
Cl -1.4468 -2.0842 3.6102
C 1.9948 0.0158 -2.1912
H 0.3657 -0.0414 2.6150
O -0.0156 -0.0827 -0.9784
H 0.7530 1.6961 -1.6894
H -2.4982 -0.8541 1.9112
C -0.4057 -0.2900 1.8894
O -0.6013 0.8552 1.0720
O 1.3344 -0.2674 -3.4079
H -1.3059 1.4896 -0.6792
C -1.6950 -0.6322 2.6078
H 1.6284 0.9920 -0.3079
H -1.8529 -0.1595 -0.2238
H 0.5097 -0.7014 -3.1753
C 1.1011 0.7627 -1.2361
H 2.3445 -0.9039 -1.7129
C -1.0144 0.5390 -0.2288
H -1.9986 0.1756 3.2656

Harmonic vibrations (cm^-1): 28, 43, 60, 91, 125, 163, 248, 274, 285, 378, 402, 461, 521, 647, 785, 792, 848, 915, 963, 1032, 1058, 1078, 1092, 1114, 1136, 1165, 1188, 1239, 1263, 1273, 1283, 1321, 1347, 1386, 1402, 1407, 1444, 1448, 1497, 1507, 1511, 1520, 1524, 3016, 3024, 3035, 3062, 3078, 3094, 3098, 3111, 3122, 3165, 3825
Zero-point energy: 442.0 kJ/mol
Entropy at 298.15 K (vibrations below 60 cm^-1 counted as 60): 437.1 J/(mol K)
Rotational constants (GHz): 3.402, 0.426, 0.407